# Calculated geometry and vibrations (isolated molecules, Å, at the energy minimum)

## N/C=N\C(=O)CCN, C4H9N3O

17
N/C=N\C(=O)CCN
N 2.6886 0.9012 1.1408
C 2.5018 -0.3965 0.8872
N 1.4254 -0.9940 0.4689
C 0.2903 -0.2288 0.2410
O 0.1961 0.9848 0.4218
C -0.8742 -1.0414 -0.2621
C -2.1254 -0.2244 -0.5106
N -1.9202 0.6945 -1.6288
H 3.5813 1.2258 1.4575
H 1.9038 1.5229 1.0038
H 3.3736 -1.0203 1.0573
H -1.0541 -1.8309 0.4704
H -0.5543 -1.5386 -1.1794
H -2.9346 -0.9041 -0.7764
H -2.4115 0.2822 0.4173
H -1.2929 1.4301 -1.3302
H -2.7937 1.1375 -1.8784

Frequencies (harmonic, cm-1): 51, 75, 145, 199, 296, 309, 338, 359, 442, 451, 543, 608, 718, 790, 865, 877, 915, 957, 1035, 1066, 1078, 1127, 1168, 1225, 1231, 1325, 1353, 1398, 1434, 1443, 1448, 1508, 1536, 1646, 1669, 1699, 3001, 3051, 3083, 3097, 3150, 3508, 3511, 3592, 3720
Zero-point energy: 377.1 kJ/mol
Entropy at 298.15 K (vibrations below 60 cm^-1 counted as 60): 381.9 J/(mol K)
Rotational constants (GHz): 5.345, 1.113, 0.978

## N/C=N/C(=O)CN, C3H7N3O

14
N/C=N/C(=O)CN
N -0.4988 1.8174 2.4332
C -0.0251 0.8250 1.6709
N -0.3850 0.6847 0.4427
C 0.1989 -0.4226 -0.2034
O 0.9175 -1.2491 0.3213
C -0.1785 -0.4868 -1.6682
N 0.3554 -1.6051 -2.4140
H -0.2071 1.9227 3.3838
H -1.1581 2.4646 2.0408
H 0.6796 0.1476 2.1511
H 0.1358 0.4539 -2.1235
H -1.2683 -0.4847 -1.7200
H 0.0687 -2.4678 -1.9695
H 1.3648 -1.5999 -2.3450

Frequencies (harmonic, cm-1): 18, 72, 162, 169, 217, 254, 307, 406, 496, 566, 656, 724, 895, 918, 957, 1056, 1065, 1157, 1180, 1224, 1323, 1369, 1389, 1413, 1461, 1618, 1678, 1684, 1751, 3053, 3093, 3117, 3507, 3580, 3613, 3759
Zero-point energy: 298.5 kJ/mol
Entropy at 298.15 K (vibrations below 60 cm^-1 counted as 60): 374.4 J/(mol K)
Rotational constants (GHz): 9.288, 1.285, 1.143

## N/C=N/C(=O)Cc1ccc(C(F)(F)F)cc1, C10H9F3N2O

25
N/C=N/C(=O)Cc1ccc(C(F)(F)F)cc1
N -3.0345 0.1916 -3.0507
C -2.6687 -0.6596 -2.0865
N -1.4504 -1.0595 -1.9612
C -1.2610 -1.9892 -0.9242
O -2.1438 -2.5954 -0.3526
C 0.1989 -2.1640 -0.5603
C 0.6833 -0.9430 0.1787
C 0.4666 -0.8296 1.5512
C 0.8613 0.3096 2.2405
C 1.4764 1.3491 1.5530
C 1.9492 2.5641 2.2907
F 1.8391 3.6734 1.5486
F 1.2604 2.7701 3.4181
F 3.2417 2.4637 2.6396
C 1.7001 1.2496 0.1837
C 1.3007 0.1083 -0.4975
H -2.3442 0.5266 -3.6979
H -3.9760 0.5221 -3.1170
H -3.4601 -0.9907 -1.4159
H 0.2882 -3.0509 0.0619
H 0.7717 -2.2967 -1.4768
H -0.0213 -1.6370 2.0808
H 0.6875 0.3923 3.3032
H 2.1768 2.0622 -0.3453
H 1.4582 0.0329 -1.5643

Frequencies (harmonic, cm-1): 6, 20, 27, 39, 65, 111, 158, 184, 214, 242, 271, 307, 317, 390, 407, 415, 433, 492, 509, 577, 584, 605, 645, 653, 658, 725, 755, 796, 839, 854, 880, 906, 967, 977, 991, 1039, 1061, 1083, 1091, 1127, 1165, 1174, 1204, 1206, 1226, 1277, 1313, 1328, 1337, 1351, 1359, 1398, 1450, 1481, 1559, 1618, 1630, 1667, 1682, 1746, 3075, 3119, 3140, 3185, 3192, 3208, 3212, 3613, 3758
Zero-point energy: 479.1 kJ/mol
Entropy at 298.15 K (vibrations below 60 cm^-1 counted as 60): 517.2 J/(mol K)
Rotational constants (GHz): 1.041, 0.234, 0.216

## N/C=N\C(=O)Cc1ccc(C(F)(F)F)cc1, C10H9F3N2O

25
N/C=N\C(=O)Cc1ccc(C(F)(F)F)cc1
N -0.7896 1.5830 3.9527
C -0.0372 0.5420 3.5964
N 0.7386 0.4242 2.5568
C 0.8191 1.4927 1.6780
O 0.2633 2.5800 1.8003
C 1.6653 1.1938 0.4580
C 0.8896 0.3185 -0.4933
C 0.9425 -1.0708 -0.3912
C 0.2001 -1.8711 -1.2488
C -0.6103 -1.2818 -2.2130
C -1.3755 -2.1394 -3.1736
F -1.6872 -3.3296 -2.6481
F -0.6732 -2.3836 -4.2914
F -2.5200 -1.5624 -3.5588
C -0.6777 0.1025 -2.3222
C 0.0698 0.8956 -1.4622
H -1.3582 1.5320 4.7758
H -0.7681 2.4016 3.3594
H -0.0895 -0.3089 4.2677
H 1.9188 2.1385 -0.0169
H 2.5727 0.6842 0.7766
H 1.5593 -1.5228 0.3727
H 0.2452 -2.9472 -1.1661
H -1.3118 0.5557 -3.0703
H 0.0139 1.9732 -1.5387

Frequencies (harmonic, cm-1): 6, 25, 32, 36, 72, 122, 165, 230, 259, 301, 324, 329, 386, 406, 416, 439, 472, 496, 520, 584, 588, 606, 645, 700, 734, 763, 787, 815, 840, 854, 885, 893, 967, 978, 991, 1039, 1044, 1081, 1091, 1126, 1158, 1175, 1204, 1206, 1226, 1270, 1315, 1336, 1342, 1351, 1358, 1430, 1450, 1482, 1534, 1558, 1630, 1662, 1666, 1701, 3077, 3141, 3154, 3185, 3194, 3209, 3212, 3501, 3715
Zero-point energy: 481.4 kJ/mol
Entropy at 298.15 K (vibrations below 60 cm^-1 counted as 60): 504.8 J/(mol K)
Rotational constants (GHz): 1.224, 0.220, 0.213

## NCC(=O)/N=C\[N+](=O)[O-], C3H5N3O3

14
NCC(=O)/N=C\[N+](=O)[O-]
N 2.1751 -1.1349 -0.4587
C 0.7639 -1.0102 -0.7271
C 0.2616 0.4214 -0.7581
O 0.9555 1.3943 -0.8652
N -1.1559 0.5336 -0.8287
C -1.9051 0.7266 0.1451
N -1.4133 0.8286 1.5588
O -2.2258 1.2541 2.3613
O -0.2701 0.4764 1.7916
H 2.6969 -0.5560 -1.1039
H 2.3775 -0.7739 0.4645
H 0.5272 -1.4510 -1.6979
H 0.1911 -1.5636 0.0161
H -2.9785 0.8546 0.1023

Frequencies (harmonic, cm-1): 40, 48, 126, 156, 197, 244, 287, 320, 490, 494, 579, 617, 694, 785, 833, 910, 923, 932, 939, 1093, 1164, 1195, 1320, 1371, 1379, 1403, 1466, 1624, 1680, 1750, 1807, 3052, 3106, 3207, 3510, 3588
Zero-point energy: 259.2 kJ/mol
Entropy at 298.15 K (vibrations below 60 cm^-1 counted as 60): 395.3 J/(mol K)
Rotational constants (GHz): 3.325, 1.069, 0.963